## Calculated effects of one substituent (gas phase, 298.15 K, ±0.5 kcal/mol)

### Bond dissociation enthalpy

substituent: molecule, product, bond dissociation enthalpy (kcal/mol)
vinyl: C=CCC(CN)C(=C)C, C=C[CH]C(CN)C(=C)C + [H], 86.3
H: C=C(C)C(C)CN, [CH2]C(CN)C(=C)C + [H], 102.0
propargyl: C#CCCC(CN)C(=C)C, C#CC[CH]C(CN)C(=C)C + [H], 99.9
methylsulfonyl: C=C(C)C(CN)CS(C)(=O)=O, C=C(C)C([CH]S(C)(=O)=O)CN + [H], 99.8
methoxycarbonyl: C=C(C)C(CN)CC(=O)OC, C=C(C)C([CH]C(=O)OC)CN + [H], 94.9
phenoxy: C=C(C)C(CN)COc1ccccc1, C=C(C)C([CH]Oc1ccccc1)CN + [H], 95.9
4-methylphenyl: C=C(C)C(CN)Cc1ccc(C)cc1, C=C(C)C([CH]c1ccc(C)cc1)CN + [H], 87.7
acetamido: C=C(C)C(CN)CNC(C)=O, C=C(C)C([CH]NC(C)=O)CN + [H], 92.5

### Deprotonation enthalpy

substituent: molecule, product, deprotonation enthalpy (kcal/mol)
H: OCCc1ccncc1, [O-]CCc1ccncc1, 366.7
2-furyl: OC(Cc1ccncc1)c1ccco1, [O-]C(Cc1ccncc1)c1ccco1, 358.5
4-cyanophenyl: N#Cc1ccc(C(O)Cc2ccncc2)cc1, N#Cc1ccc(C([O-])Cc2ccncc2)cc1, 349.3
cyano: N#CC(O)Cc1ccncc1, N#CC([O-])Cc1ccncc1, 347.0
dimethylphosphino: CP(C)C(O)Cc1ccncc1, CP(C)C([O-])Cc1ccncc1, 354.5
amino: NC(O)Cc1ccncc1, NC([O-])Cc1ccncc1, 360.8
methoxy: COC(O)Cc1ccncc1, COC([O-])Cc1ccncc1, 355.6

### Proton affinity

substituent: molecule, product, proton affinity (kcal/mol)
carboxy: CS(=O)(=O)CS(=O)(=O)NCC(=O)O, CS(=O)(=O)CS(=O)(=[OH+])NCC(=O)O, 196.6
tert-butyl: CC(C)(C)CNS(=O)(=O)CS(C)(=O)=O, CC(C)(C)CNS(=O)(=[OH+])CS(C)(=O)=O, 195.1
ethynyl: C#CCNS(=O)(=O)CS(C)(=O)=O, C#CCNS(=O)(=[OH+])CS(C)(=O)=O, 191.5
mercapto: CS(=O)(=O)CS(=O)(=O)NCS, CS(=O)(=O)CS(=O)(=[OH+])NCS, 189.4
methoxy: COCNS(=O)(=O)CS(C)(=O)=O, COCNS(=O)(=[OH+])CS(C)(=O)=O, 193.6
methyl: CCNS(=O)(=O)CS(C)(=O)=O, CCNS(=O)(=[OH+])CS(C)(=O)=O, 192.5
isopropyl: CC(C)CNS(=O)(=O)CS(C)(=O)=O, CC(C)CNS(=O)(=[OH+])CS(C)(=O)=O, 194.3
acetoxy: CC(=O)OCNS(=O)(=O)CS(C)(=O)=O, CC(=O)OCNS(=O)(=[OH+])CS(C)(=O)=O, 193.2
formyl: CS(=O)(=O)CS(=O)(=O)NCC=O, CS(=O)(=O)CS(=O)(=[OH+])NCC=O, 193.7
methylsulfonyl: CS(=O)(=O)CNS(=O)(=O)CS(C)(=O)=O, CS(=O)(=O)CNS(=O)(=[OH+])CS(C)(=O)=O, 196.1
vinyl: C=CCNS(=O)(=O)CS(C)(=O)=O, C=CCNS(=O)(=[OH+])CS(C)(=O)=O, 192.1
cyclopropyl: CS(=O)(=O)CS(=O)(=O)NCC1CC1, CS(=O)(=O)CS(=O)(=[OH+])NCC1CC1, 193.4